Reaction energies (computed, gas phase, 298.15 K, ±0.6 to 1.2 kcal/mol)

reaction: type | ΔH (kcal/mol)
CC(=O)Nc1ncsc1S(=O)(=O)NC12CCNCC1NCN2 + chlorine, ClCl = CC(=O)Nc1ncsc1S(=O)(=O)NC12CC(Cl)NCC1NCN2 + hydrogen chloride, Cl: chlorination of a saturated carbon | -36.2
CC(=O)Nc1ncsc1S(=O)(=O)NC12CCNCC1NCN2 + chlorine, ClCl = CC(=O)Nc1ncsc1S(=O)(=O)NC12NCNC1CNCC2Cl + hydrogen chloride, Cl: chlorination of a saturated carbon | -30.1
CC(=O)Nc1ncsc1S(=O)(=O)NC12CCNCC1NCN2 + nitric acid, O[N+](=O)[O-] = CC(=O)Nc1nc([N+](=O)[O-])sc1S(=O)(=O)NC12CCNCC1NCN2 + water, O: nitration of the aromatic ring with nitric acid | -21.4
CC(=O)Nc1ncsc1S(=O)(=O)NC12CCNCC1NCN2 + chlorine, ClCl = CC(=O)Nc1nc(Cl)sc1S(=O)(=O)NC12CCNCC1NCN2 + hydrogen chloride, Cl: chlorination of the aromatic ring | -27.1
CC(=O)Nc1ncsn1 + chlorine, ClCl = CC(=O)Nc1nsc(Cl)n1 + hydrogen chloride, Cl: chlorination of the aromatic ring | -26.2
CC(=O)Nc1ncsn1 + nitric acid, O[N+](=O)[O-] = CC(=O)Nc1nsc([N+](=O)[O-])n1 + water, O: nitration of the aromatic ring with nitric acid | -19.9
CC(=O)Nc1ncsn1 + chlorine, ClCl = O=C(CCl)Nc1ncsn1 + hydrogen chloride, Cl: chlorination of a saturated carbon | -23.1
CC(=O)Nc1ncsn1 + water, O = acetic acid, CC(=O)O + Nc1ncsn1: hydrolysis of the C(=O)-N bond | -1.6
CC(=O)Nc1nn[nH]c1C(F)F + chlorine, ClCl = CC(=O)Nc1nn[nH]c1C(F)(F)Cl + hydrogen chloride, Cl: chlorination of a saturated carbon | -23.5
CC(=O)Nc1nn[nH]c1C(F)F + water, O = acetic acid, CC(=O)O + Nc1nn[nH]c1C(F)F: hydrolysis of the C(=O)-N bond | 4.0
CC(=O)Nc1nn[nH]c1C(F)F + chlorine, ClCl = O=C(CCl)Nc1nn[nH]c1C(F)F + hydrogen chloride, Cl: chlorination of a saturated carbon | -25.8
CC(=O)Nc1nn[nH]c1C(F)F + methane, C = CC(=O)Nc1nn[nH]c1C + FCF: exchange of groups with methane | 4.3